Conformers (calculated, gas phase, atoms numbered as in the SMILES, hydrogens last, ±0.1 kcal/mol)

C=C(C)[C@@H]1CC[C@@H]1CCl:

conformer: shape | relative energy (kcal/mol)
- 1: C1-C2-C4-C5 -1°; C6-C7-C8-Cl9 72° | 0.00
- 2: C1-C2-C4-C5 12°; C6-C7-C8-Cl9 172° | 1.03
- 3: C1-C2-C4-C5 9°; C6-C7-C8-Cl9 63° | 1.31
- 4: C1-C2-C4-C5 -148°; C6-C7-C8-Cl9 67° | 2.26
- 5: C1-C2-C4-C5 173°; C6-C7-C8-Cl9 72° | 2.70

C=C(C)[C@@H]1CC[C@@H]1CF:

- 1: C1-C2-C4-C5 0°; C6-C7-C8-F9 -177° | 0.00
- 2: C1-C2-C4-C5 9°; C6-C7-C8-F9 176° | 0.51
- 3: C1-C2-C4-C5 1°; C6-C7-C8-F9 -40° | 1.04
- 4: C1-C2-C4-C5 8°; C6-C7-C8-F9 63° | 1.78
- 5: C1-C2-C4-C5 144°; C6-C7-C8-F9 66° | 2.11

C=C(C)[C@@H]1CC[C@H]1CF:

- 1: C1-C2-C4-C5 -141°; C6-C7-C8-F9 51° | 0.00
- 2: C1-C2-C4-C5 -8°; C6-C7-C8-F9 178° | 0.03
- 3: C1-C2-C4-C5 -136°; C6-C7-C8-F9 -72° | 0.55

C=C(C)[C@@H]1CC[C@H]1Cc1ccccc1:

- 1: C1-C2-C4-C5 117°; C6-C7-C8-C9 176°; C7-C8-C9-C10 83° | 0.00
- 2: C1-C2-C4-C5 -106°; C6-C7-C8-C9 178°; C7-C8-C9-C10 -89° | 0.14
- 3: C1-C2-C4-C5 116°; C6-C7-C8-C9 -67°; C7-C8-C9-C10 -79° | 0.16
- 4: C1-C2-C4-C5 -131°; C6-C7-C8-C9 54°; C7-C8-C9-C10 89° | 0.57
- 5: C1-C2-C4-C5 2°; C6-C7-C8-C9 172°; C7-C8-C9-C10 76° | 1.02